# Computed enthalpies of isomers of C11H13NO4 (gas phase, 298.15 K, ±0.7 kcal/mol)

| isomer | ΔH relative to the lowest isomer listed (kcal/mol) |
| --- | --- |
| Nc1ccc(CC(=O)OC(=O)CCO)cc1 | 0.0 |
| COC(=O)CC(=O)C[C@H](O)c1ccncc1 | 14.4 |